# Geometry (calculated, gas phase, Å, at the energy minimum)

24
C10H9F3O2
C -0.663 0.160 2.485
O 1.531 -2.610 1.746
H 1.496 -3.504 -0.127
F -2.088 3.625 -2.827
C -1.274 2.555 -2.798
H 2.751 -4.027 1.018
C 2.204 -3.173 0.633
C 0.778 -1.509 1.509
H -1.452 1.635 1.146
H 0.268 -1.440 3.585
F -1.772 1.664 -3.654
H 2.901 -2.458 0.194
C -0.306 0.803 -1.237
H -2.213 1.782 -1.073
F -0.089 2.955 -3.254
O 0.279 0.326 -2.184
H 1.102 -1.304 -0.624
C -0.827 0.760 1.236
H -1.159 0.574 3.351
H -0.840 2.829 -0.751
C 0.623 -0.920 0.263
C -1.199 2.023 -1.390
C -0.182 0.218 0.130
C 0.131 -0.963 2.625
SMILES: COc1cccc(C(=O)CC(F)(F)F)c1